Vibrations, calculated (gas phase, harmonic):

**C=C/C=C(\C(=O)OC(C)=O)C1CC1, C10H12O3**

Frequencies (harmonic, cm-1): 18, 41, 59, 72, 115, 123, 147, 150, 163, 245, 286, 298, 351, 409, 449, 473, 524, 561, 603, 642, 669, 777, 795, 818, 842, 877, 907, 936, 943, 955, 991, 1024, 1040, 1052, 1059, 1075, 1086, 1132, 1156, 1176, 1202, 1207, 1224, 1259, 1317, 1348, 1406, 1420, 1456, 1473, 1474, 1488, 1516, 1633, 1681, 1781, 1852, 3074, 3146, 3148, 3151, 3154, 3160, 3170, 3175, 3227, 3235, 3248, 3248
Zero-point energy: 125.7 kcal/mol
Entropy at 298.15 K (vibrations below 60 cm^-1 counted as 60): 492.9 J/(mol K)
Rotational constants (GHz): 1.030, 0.560, 0.382

**COC(=O)[C@@H](O)CC(=O)CC=O, C7H10O5**

Frequencies (harmonic, cm-1): 5, 39, 69, 81, 99, 128, 149, 167, 193, 238, 294, 320, 362, 419, 454, 474, 477, 524, 618, 684, 743, 836, 857, 880, 943, 991, 1025, 1043, 1075, 1115, 1143, 1186, 1198, 1223, 1253, 1270, 1290, 1318, 1363, 1406, 1413, 1440, 1449, 1459, 1488, 1497, 1508, 1764, 1786, 1799, 2989, 3006, 3040, 3050, 3070, 3099, 3129, 3155, 3186, 3736
Zero-point energy: 107.2 kcal/mol
Entropy at 298.15 K (vibrations below 60 cm^-1 counted as 60): 481.9 J/(mol K)
Rotational constants (GHz): 1.481, 0.543, 0.452

**COc1ccc(/C=C/C=C/C(=O)O)cc1, C12H12O3**

Frequencies (harmonic, cm-1): 24, 43, 50, 72, 101, 142, 156, 206, 225, 244, 278, 284, 330, 401, 430, 438, 487, 517, 529, 591, 600, 646, 666, 723, 746, 778, 819, 836, 859, 863, 896, 949, 961, 970, 978, 1028, 1031, 1081, 1130, 1134, 1183, 1187, 1196, 1214, 1236, 1246, 1288, 1311, 1319, 1331, 1343, 1360, 1403, 1457, 1480, 1507, 1517, 1554, 1619, 1653, 1664, 1681, 1791, 3025, 3094, 3141, 3159, 3162, 3168, 3176, 3190, 3200, 3208, 3222, 3779
Zero-point energy: 134.8 kcal/mol
Entropy at 298.15 K (vibrations below 60 cm^-1 counted as 60): 502.2 J/(mol K)
Rotational constants (GHz): 3.244, 0.154, 0.147

**COc1ccc(/C=C\C=C/C(=O)O)cc1, C12H12O3**

Frequencies (harmonic, cm-1): 27, 37, 47, 85, 98, 131, 171, 194, 250, 275, 313, 328, 336, 412, 427, 476, 498, 535, 549, 611, 629, 658, 710, 734, 748, 787, 811, 830, 838, 844, 864, 894, 957, 984, 1003, 1030, 1032, 1076, 1085, 1131, 1158, 1183, 1196, 1210, 1213, 1242, 1278, 1295, 1333, 1335, 1339, 1402, 1447, 1479, 1485, 1507, 1517, 1553, 1612, 1635, 1660, 1674, 1788, 3023, 3092, 3152, 3159, 3167, 3177, 3190, 3208, 3210, 3220, 3221, 3777
Zero-point energy: 135.2 kcal/mol
Entropy at 298.15 K (vibrations below 60 cm^-1 counted as 60): 496.2 J/(mol K)
Rotational constants (GHz): 2.119, 0.198, 0.186

**C#Cc1c(Oc2ncccn2)ccc(OC)c1S(C)(=O)=O, C14H12N2O4S**

Frequencies (harmonic, cm-1): 27, 39, 44, 60, 76, 120, 138, 145, 148, 157, 163, 200, 215, 239, 253, 275, 286, 312, 346, 365, 393, 415, 432, 433, 480, 513, 529, 545, 558, 590, 623, 639, 642, 644, 654, 694, 745, 761, 802, 807, 819, 846, 874, 922, 964, 970, 982, 991, 1005, 1007, 1008, 1074, 1097, 1117, 1144, 1178, 1181, 1198, 1216, 1228, 1272, 1284, 1304, 1315, 1346, 1351, 1380, 1429, 1447, 1456, 1471, 1473, 1475, 1497, 1502, 1516, 1614, 1620, 1625, 1638, 2166, 3039, 3061, 3124, 3163, 3164, 3181, 3185, 3190, 3200, 3216, 3231, 3462
Zero-point energy: 151.1 kcal/mol
Entropy at 298.15 K (vibrations below 60 cm^-1 counted as 60): 594.8 J/(mol K)
Rotational constants (GHz): 0.584, 0.190, 0.167

**CN[C@@]1(NC(=O)NC2CCCCC2)CO[C@]1(C#N)OC(F)(F)F, C13H19F3N4O3**

Frequencies (harmonic, cm-1): 16, 27, 37, 43, 49, 66, 82, 93, 107, 114, 127, 156, 183, 188, 207, 214, 244, 258, 296, 315, 340, 350, 362, 375, 404, 407, 432, 447, 476, 490, 494, 496, 529, 553, 570, 610, 636, 641, 690, 704, 723, 780, 791, 792, 809, 829, 856, 882, 890, 897, 942, 958, 970, 987, 1020, 1045, 1055, 1056, 1058, 1095, 1097, 1103, 1134, 1136, 1153, 1157, 1162, 1178, 1183, 1193, 1241, 1247, 1257, 1273, 1288, 1294, 1296, 1301, 1309, 1344, 1351, 1361, 1372, 1384, 1392, 1394, 1408, 1468, 1483, 1489, 1491, 1498, 1501, 1503, 1508, 1512, 1524, 1550, 1562, 1743, 2300, 3008, 3015, 3016, 3025, 3032, 3038, 3079, 3080, 3083, 3089, 3092, 3098, 3100, 3105, 3141, 3184, 3564, 3614, 3632
Zero-point energy: 210.7 kcal/mol
Entropy at 298.15 K (vibrations below 60 cm^-1 counted as 60): 659.4 J/(mol K)
Rotational constants (GHz): 0.424, 0.138, 0.118